Bond lengths and angles of N[C@H]1C[C@H]1C(=O)N[C@H]1C[C@@H]2CC[C@@H](C(=O)Nc3cnsc3)C[C@@H]2C1 (calculated, gas phase, atoms numbered as in the SMILES, hydrogens last):

| bond | length (Å) |
| --- | --- |
| N1-C2 | 1.435 |
| C2-C3 | 1.495 |
| C3-C4 | 1.517 |
| C4-C5 | 1.487 |
| C5=O6 | 1.227 |
| C5-N7 | 1.353 |
| N7-C8 | 1.451 |
| C8-C9 | 1.538 |
| C9-C10 | 1.527 |
| C10-C11 | 1.528 |
| C11-C12 | 1.524 |
| C12-C13 | 1.526 |
| C13-C14 | 1.514 |
| C14=O15 | 1.217 |
| C14-N16 | 1.369 |
| N16-C17 | 1.397 |
| C17:C18 | 1.421 |
| C18:N19 | 1.316 |
| N19:S20 | 1.642 |
| S20:C21 | 1.700 |
| C13-C22 | 1.535 |
| C22-C23 | 1.524 |
| C23-C24 | 1.535 |
| C4-C2 | 1.512 |
| C24-C8 | 1.548 |
| C23-C10 | 1.535 |
| C21:C17 | 1.373 |

| angle | value (degrees) |
| --- | --- |
| N1-C2-C3 | 124.1 |
| N1-C2-C4 | 119.6 |
| C3-C2-C4 | 60.6 |
| C2-C3-C4 | 60.3 |
| C3-C4-C5 | 117.2 |
| C3-C4-C2 | 59.2 |
| C5-C4-C2 | 118.3 |
| C4-C5-O6 | 123.1 |
| C4-C5-N7 | 115.5 |
| O6-C5-N7 | 121.4 |
| C5-N7-C8 | 121.0 |
| N7-C8-C9 | 110.8 |
| N7-C8-C24 | 113.7 |
| C9-C8-C24 | 105.6 |